## Computed electron affinities of radicals (isolated molecules, 298.15 K, ±0.5 kcal/mol)

{"radical": "CS(=O)(=O)[C]1CCNC1", "anion": "CS(=O)(=O)[C-]1CCNC1", "electron_affinity_kcal_per_mol": 43.2}
{"radical": "CS(=O)(=O)C1CC[N]C1", "anion": "CS(=O)(=O)C1CC[N-]C1", "electron_affinity_kcal_per_mol": 34.6}
{"radical": "COC(=O)[CH]Cl", "anion": "COC(=O)[CH-]Cl", "electron_affinity_kcal_per_mol": 43.2}
{"radical": "[CH2]S(=O)(=O)C=CP", "anion": "[CH2-]S(=O)(=O)C=CP", "electron_affinity_kcal_per_mol": 58.0}
{"radical": "CP(C)C1C[C]1C#N", "anion": "CP(C)C1C[C-]1C#N", "electron_affinity_kcal_per_mol": 45.5}
{"radical": "COC(=O)[CH]CC(C)N", "anion": "COC(=O)[CH-]CC(C)N", "electron_affinity_kcal_per_mol": 42.0}
{"radical": "COC(=O)CCC(C)[NH]", "anion": "COC(=O)CCC(C)[NH-]", "electron_affinity_kcal_per_mol": 24.8}